Calculated isomers of C9H11NO3 (gas phase, 298.15 K, machine-learned potential, ±0.2 kcal/mol):

isomer,enthalpy above the lowest of these (kcal/mol)
CC(=O)N/C=C/C=C\C=C/C(=O)O,3.3
CC(=O)N/C=C/C=C\C=C\C(=O)O,1.0
CC(=O)N/C=C/C=C/C=C\C(=O)O,0.9
CC(=O)N/C=C/C=C/C=C/C(=O)O,0.0